## Proton affinities of C=CC1CC1N (computed, gas phase, 298.15 K, machine-learned potential, ±1.8 kJ/mol)

ion formed: atom; proton affinity (kJ/mol)
C=CC1CC1[NH3+]: N; 916.0